Heats of reaction, calculated (gas phase, 298.15 K, from a machine-learned potential, ±3 kJ/mol):

reaction: type; reaction enthalpy (kJ/mol)
- CSc1ncccc1O + OO -> CS(=O)c1ncccc1O + O: oxidation of the sulfur atom with hydrogen peroxide; -224
- CSc1ncccc1O + ClCl -> CSc1nccc(Cl)c1O + Cl: chlorination of the aromatic ring; -121